## Calculated bond dissociation enthalpies (isolated molecules, 298.15 K, ±0.6 kcal/mol)

### COc1ccc(C2=NOCC2)cc1

bond	radicals formed	bond dissociation enthalpy (kcal/mol)
C-C	COc1cc[c]cc1 + [C]1=NOCC1	122.3
C-H	COc1[c]cc(C2=NOCC2)cc1 + [H] (hydrogen atom)	112.7
C-H	COc1c[c]c(C2=NOCC2)cc1 + [H] (hydrogen atom)	112.3
C-O	C[O] (methoxy radical) + [c]1ccc(C2=NOCC2)cc1	102.4
C-H	[CH2]Oc1ccc(C2=NOCC2)cc1 + [H] (hydrogen atom)	97.8
C-H	COc1ccc(C2=NO[CH]C2)cc1 + [H] (hydrogen atom)	93.0
C-H	COc1ccc(C2=NOC[CH]2)cc1 + [H] (hydrogen atom)	84.2
C-O	[CH3] (methyl radical) + [O]c1ccc(C2=NOCC2)cc1	62.7

### CC(C)CC(=O)OCO

bond	radicals formed	bond dissociation enthalpy (kcal/mol)
O-H	CC(C)CC(=O)OC[O] + [H] (hydrogen atom)	107.4
C-H	[CH2]C(C)CC(=O)OCO + [H] (hydrogen atom)	101.9
C-O	[CH2]OC(=O)CC(C)C + [OH] (hydroxyl radical)	100.6
C-O	CC(C)C[C]=O + [O]CO	99.2
C-H	CC(C)CC(=O)O[CH]O + [H] (hydrogen atom)	98.1
C-H	C[C](C)CC(=O)OCO + [H] (hydrogen atom)	97.1
C-C	[CH2]C(C)C + O=[C]OCO	95.1
C-H	CC(C)[CH]C(=O)OCO + [H] (hydrogen atom)	94.3
C-O	CC(C)CC([O])=O + [CH2]O	92.9
C-C	[CH3] (methyl radical) + C[CH]CC(=O)OCO	88.8
C-C	C[CH]C (isopropyl radical) + [CH2]C(=O)OCO	84.7

### CP(C)(=O)c1cccc(CC2CC2)c1

bond	radicals formed	bond dissociation enthalpy (kcal/mol)
C-H	CP(C)(=O)c1cc[c]c(CC2CC2)c1 + [H] (hydrogen atom)	112.6
C-H	CP(C)(=O)c1c[c]cc(CC2CC2)c1 + [H] (hydrogen atom)	112.5
C-H	CP(C)(=O)c1[c]ccc(CC2CC2)c1 + [H] (hydrogen atom)	111.7
C-H	CP(C)(=O)c1[c]c(CC2CC2)ccc1 + [H] (hydrogen atom)	111.2
C-H	CP(C)(=O)c1cccc(CC2[CH]C2)c1 + [H] (hydrogen atom)	108.7
C-H	CP(C)(=O)c1cccc(C[C]2CC2)c1 + [H] (hydrogen atom)	105.9
C-H	[CH2]P(C)(=O)c1cccc(CC2CC2)c1 + [H] (hydrogen atom)	102.8
C-C	CP(C)(=O)c1c[c]ccc1 + [CH2]C1CC1	100.4
C-P	C[P](C)=O + [c]1cccc(CC2CC2)c1	97.4
C-C	[CH2]c1cccc(P(C)(C)=O)c1 + [CH]1CC1	86.7
C-H	CP(C)(=O)c1cccc([CH]C2CC2)c1 + [H] (hydrogen atom)	85.7
C-P	[CH3] (methyl radical) + C[P](=O)c1cccc(CC2CC2)c1	85.3

### NC(=O)c1c[nH]c2cc(Br)ccc12

bond	radicals formed	bond dissociation enthalpy (kcal/mol)
C-H	NC(=O)c1[c][nH]c2cc(Br)ccc12 + [H] (hydrogen atom)	118.5
C-H	NC(=O)c1c[nH]c2[c]c(Br)ccc12 + [H] (hydrogen atom)	114.9
C-H	NC(=O)c1c[nH]c2cc(Br)[c]cc12 + [H] (hydrogen atom)	114.3
C-H	NC(=O)c1c[nH]c2cc(Br)c[c]c12 + [H] (hydrogen atom)	111.4
C-C	N[C]=O + Brc1ccc2[c]c[nH]c2c1	109.3
N-H	[NH]C(=O)c1c[nH]c2cc(Br)ccc12 + [H] (hydrogen atom)	108.7
C-N	[NH2] (amino radical) + O=[C]c1c[nH]c2cc(Br)ccc12	96.5
N-H	NC(=O)C1=C[N]c2cc(Br)ccc21 + [H] (hydrogen atom)	92.8
C-Br	NC(=O)c1c[nH]c2c[c]ccc12 + [Br] (bromine atom)	82.3